Geometry (calculated, isolated molecules, Å, at the energy minimum)

**CCc1nc(C(N)=O)co1, C6H8N2O2**

Rotational constants (GHz): 3.630, 0.744, 0.648

18
CCc1nc(C(N)=O)co1
O 1.0142 2.1177 -3.0183
N -0.6173 0.5501 -3.2552
C 0.2403 -0.4798 0.5516
O 1.2483 0.3807 0.8557
H -1.1309 -1.4160 3.5606
H -1.7025 -0.1333 2.4921
C -0.1975 -1.4201 1.6117
C -0.8254 -0.6982 2.8024
N -0.2191 -0.3385 -0.6473
H -0.1156 -0.0073 3.2526
H 0.6649 -2.0003 1.9421
H -1.1326 -0.1888 -2.8130
H 2.1867 1.8808 -0.2617
C 1.4261 1.1247 -0.2716
C 0.5386 0.6960 -1.1931
H -0.9056 -2.1068 1.1540
C 0.3493 1.2013 -2.5695
H -0.8220 0.8378 -4.1929

**CC[C@H]1CC[C@](O)(C(F)(F)F)[C@H]1[N+](=O)[O-], C8H12F3NO3**

Rotational constants (GHz): 0.951, 0.493, 0.400

27
CC[C@H]1CC[C@](O)(C(F)(F)F)[C@H]1[N+](=O)[O-]
H -2.5848 0.1228 -0.1927
C 1.6388 1.1089 -0.0018
H 1.9013 0.3933 -0.7827
H 2.9970 2.6314 -0.7195
N 0.9382 -1.1150 1.5751
C 1.9445 2.5269 -0.4638
O 1.6413 -1.8728 0.9131
H 2.2574 0.8797 0.8685
H 1.7168 3.2472 0.3226
C 0.1629 0.9482 0.3508
H 1.3603 2.7955 -1.3433
O 1.1518 -0.8155 2.7349
F -2.6087 -2.0048 1.1780
H -1.2821 2.0532 -0.8902
C -0.2262 -0.4425 0.9228
O 0.0117 -1.6321 -1.2203
C -1.7331 -0.0837 -0.8409
H -0.1596 1.0372 -1.7874
C -0.7618 1.0985 -0.8822
C -0.8868 -1.1983 -0.2386
F -0.9651 -3.3379 0.7694
H -2.1020 -0.3776 -1.8202
H 0.7640 -2.0310 -0.7620
F -2.4184 -2.9169 -0.7649
H -0.9440 -0.3267 1.7295
C -1.7293 -2.3799 0.2368
H -0.0840 1.6921 1.1090

**CC[C@H]1CC[C@](O)(C(F)(F)F)[C@@H]1[N+](=O)[O-], C8H12F3NO3**

Rotational constants (GHz): 0.855, 0.532, 0.437

27
CC[C@H]1CC[C@](O)(C(F)(F)F)[C@@H]1[N+](=O)[O-]
C 1.4089 0.6883 1.1338
C 0.6843 -1.6619 -2.7375
F -0.4082 -1.3156 2.1207
C 0.0636 -0.4140 -2.1272
C 0.0532 -0.4658 -0.6056
H -0.4539 -1.3767 -0.2921
N -2.1589 0.6481 0.0233
H 1.7342 -1.3634 0.4584
H 1.9559 0.4270 2.0359
H -0.9605 -0.3037 -2.4900
H -0.4492 1.6408 -0.5267
O -2.7108 -0.3723 -0.3375
C -0.5890 -0.0383 2.4822
H -1.2086 2.4541 1.7868
H 2.2127 -0.1444 -0.7067
H 0.7048 -1.6010 -3.8238
F -1.8936 0.1300 2.7124
H 0.6152 0.4755 -2.4468
C -0.6627 0.7194 0.0169
F 0.0491 0.1423 3.6348
O -2.7300 1.6634 0.4107
H 0.1116 -2.5468 -2.4605
O -0.2736 2.2408 1.9007
H 1.7082 -1.8048 -2.3919
H 1.8068 1.6341 0.7690
C -0.0711 0.9425 1.4202
C 1.4616 -0.3977 0.0405